**Conformers (computed, gas phase, atoms numbered as in the SMILES, hydrogens last, ±0.1 kcal/mol)**

Cc1nnoc1CC(C)(C)C

conformer	shape	relative energy (kcal/mol)
1	O5-C6-C7-C8 88°; C6-C7-C8-C9 -178°	0.00
2	O5-C6-C7-C8 -86°; C6-C7-C8-C9 -63°	0.03

C=C(CO/C=C\C(F)(F)F)C(=O)O

conformer	shape	relative energy (kcal/mol)
1	C1-C2-C3-O4 1°; C2-C3-O4-C5 -178°; C3-O4-C5-C6 -176°; C5-C6-C7-F8 -124°; C1-C2-C11-O12 180°	0.00
2	C1-C2-C3-O4 -103°; C2-C3-O4-C5 -102°; C3-O4-C5-C6 176°; C5-C6-C7-F8 -58°; C1-C2-C11-O12 -173°	0.12
3	C1-C2-C3-O4 -108°; C2-C3-O4-C5 -109°; C3-O4-C5-C6 -179°; C5-C6-C7-F8 22°; C1-C2-C11-O12 -172°	0.58
4	C1-C2-C3-O4 -107°; C2-C3-O4-C5 -108°; C3-O4-C5-C6 -178°; C5-C6-C7-F8 11°; C1-C2-C11-O12 -172°	0.63
5	C1-C2-C3-O4 1°; C2-C3-O4-C5 -176°; C3-O4-C5-C6 -179°; C5-C6-C7-F8 -7°; C1-C2-C11-O12 0°	1.01

Cc1ccc(C(=O)CCC(=O)C=O)cc1

conformer	shape	relative energy (kcal/mol)
1	C4-C5-C6-O7 177°; C5-C6-C8-C9 -174°; C6-C8-C9-C10 -60°; C8-C9-C10-O11 -47°; C9-C10-C12-O13 11°	0.00
2	C4-C5-C6-O7 5°; C5-C6-C8-C9 167°; C6-C8-C9-C10 46°; C8-C9-C10-O11 -148°; C9-C10-C12-O13 23°	1.20
3	C4-C5-C6-O7 -180°; C5-C6-C8-C9 180°; C6-C8-C9-C10 -180°; C8-C9-C10-O11 1°; C9-C10-C12-O13 0°	1.49

OCC[C@]12NCC[C@@]1(C(F)(F)F)C[C@H](CO)OC[C@H]2Br

conformer	shape	relative energy (kcal/mol)
1	H21-O1-C2-C3 176°; O1-C2-C3-C4 93°; C2-C3-C4-N5 -42°; C7-C8-C9-F10 -169°; C13-C14-C15-O16 -176°; hydrogen bond O16-H···O17 2.24 Å	0.00
2	H21-O1-C2-C3 -69°; O1-C2-C3-C4 145°; C2-C3-C4-N5 -166°; C7-C8-C9-F10 -174°; C13-C14-C15-O16 67°	0.32
3	H21-O1-C2-C3 -47°; O1-C2-C3-C4 62°; C2-C3-C4-N5 -55°; C7-C8-C9-F10 -43°; C13-C14-C15-O16 170°; hydrogen bond O1-H···N5 2.00 Å	0.60
4	H21-O1-C2-C3 72°; O1-C2-C3-C4 -159°; C2-C3-C4-N5 -166°; C7-C8-C9-F10 -179°; C13-C14-C15-O16 -57°	1.05
5	H21-O1-C2-C3 67°; O1-C2-C3-C4 -163°; C2-C3-C4-N5 -37°; C7-C8-C9-F10 -44°; C13-C14-C15-O16 -58°	2.03

NN[C@]1(Nc2cc(O)n[nH]2)CNC[C@H]2CCO[C@@H]21

conformer	shape	relative energy (kcal/mol)
1	H19-N1-N2-C3 -40°; N1-N2-C3-N4 46°; N2-C3-N4-C5 37°; C3-N4-C5-C6 -135°; C6-C7-O8-H24 179°; N2 on C3 axial; N4 on C3 equatorial; C15 on C14 equatorial; O17 on C18 equatorial; hydrogen bond N10-H···O17 1.92 Å	0.00
2	H19-N1-N2-C3 -30°; N1-N2-C3-N4 -60°; N2-C3-N4-C5 -51°; C3-N4-C5-C6 -165°; C6-C7-O8-H24 179°; N2 on C3 axial; N4 on C3 equatorial; C15 on C14 equatorial; O17 on C18 equatorial; hydrogen bond N1-H···O17 2.10 Å	2.62
3	H19-N1-N2-C3 87°; N1-N2-C3-N4 -62°; N2-C3-N4-C5 -67°; C3-N4-C5-C6 -144°; C6-C7-O8-H24 180°; N2 on C3 axial; N4 on C3 equatorial; C15 on C14 equatorial; O17 on C18 equatorial; hydrogen bond N1-H···O17 2.07 Å	3.09
4	H19-N1-N2-C3 36°; N1-N2-C3-N4 55°; N2-C3-N4-C5 35°; C3-N4-C5-C6 -137°; C6-C7-O8-H24 179°; N2 on C3 axial; N4 on C3 equatorial; C15 on C14 equatorial; O17 on C18 equatorial; hydrogen bond N10-H···O17 1.92 Å	4.41
5	H19-N1-N2-C3 30°; N1-N2-C3-N4 57°; N2-C3-N4-C5 61°; C3-N4-C5-C6 152°; C6-C7-O8-H24 -180°; N2 on C3 axial; N4 on C3 equatorial; C15 on C14 equatorial; O17 on C18 equatorial	6.08

NN[C@]1(Nc2cc(O)n[nH]2)CNC[C@@H]2CCO[C@H]21

conformer	shape	relative energy (kcal/mol)
1	H19-N1-N2-C3 84°; N1-N2-C3-N4 -62°; N2-C3-N4-C5 -66°; C3-N4-C5-C6 -142°; C6-C7-O8-H24 -180°; N2 on C3 equatorial; N4 on C3 axial; C15 on C14 equatorial; O17 on C18 equatorial; hydrogen bond N1-H···O17 2.12 Å	0.00
2	H19-N1-N2-C3 87°; N1-N2-C3-N4 -57°; N2-C3-N4-C5 -55°; C3-N4-C5-C6 24°; C6-C7-O8-H24 179°; N2 on C3 equatorial; N4 on C3 axial; C15 on C14 equatorial; O17 on C18 equatorial; hydrogen bond N1-H···O17 2.19 Å	2.00
3	H19-N1-N2-C3 -86°; N1-N2-C3-N4 51°; N2-C3-N4-C5 -107°; C3-N4-C5-C6 -130°; C6-C7-O8-H24 -3°; N2 on C3 equatorial; N4 on C3 axial; C15 on C14 equatorial; O17 on C18 equatorial	3.47
4	H19-N1-N2-C3 -79°; N1-N2-C3-N4 -55°; N2-C3-N4-C5 -50°; C3-N4-C5-C6 -31°; C6-C7-O8-H24 180°; hydrogen bond N4-H···O17 2.08 Å	4.21
5	H19-N1-N2-C3 86°; N1-N2-C3-N4 -57°; N2-C3-N4-C5 -56°; C3-N4-C5-C6 30°; C6-C7-O8-H24 2°; N2 on C3 equatorial; N4 on C3 axial; C15 on C14 equatorial; O17 on C18 equatorial; hydrogen bond N1-H···O17 2.18 Å	5.00